Relaxed molecules, computed positions (Å). Atoms in the order of the SMILES, hydrogens last

C=CCC(=O)OC(=O)CCc1ccccc1

atom  x (Å)   y (Å)   z (Å)
C1    2.668   -1.548  0.397
C2    1.497   -1.114  0.857
C3    0.924   -1.542  2.176
C4    -0.313  -2.395  2.051
O5    -0.527  -3.402  2.644
O6    -1.230  -2.005  1.059
C7    -1.694  -0.728  1.036
O8    -1.506  0.063   1.920
C9    -2.496  -0.467  -0.210
C10   -2.358  0.985   -0.664
C11   -0.933  1.322   -1.019
C12   -0.170  2.158   -0.204
C13   1.162   2.421   -0.505
C14   1.752   1.846   -1.624
C15   1.000   1.012   -2.447
C16   -0.332  0.755   -2.144
H17   3.270   -2.249  0.959
H18   3.050   -1.205  -0.553
H19   0.924   -0.404  0.270
H20   1.641   -2.132  2.742
H21   0.646   -0.668  2.767
H22   -3.537  -0.701  0.025
H23   -2.175  -1.160  -0.985
H24   -2.705  1.644   0.130
H25   -3.005  1.139   -1.528
H26   -0.622  2.589   0.680
H27   1.741   3.068   0.139
H28   2.789   2.047   -1.857
H29   1.449   0.564   -3.322
H30   -0.911  0.106   -2.790

Double bonds: C1=C2, C4=O5, C7=O8
Aromatic bonds: C11:C12, C11:C16, C12:C13, C13:C14, C14:C15, C15:C16

Angles: C1–C2–C3 123°, C2–C3–C4 114°, C3–C4–O5 126°, C3–C4–O6 116°, O5–C4–O6 118°, C4–O6–C7 120°, O6–C7–O8 124°, O6–C7–C9 111°, O8–C7–C9 125°, C7–C9–C10 111°, C9–C10–C11 112°, C10–C11–C12 121°, C10–C11–C16 120°, C12–C11–C16 119°, C11–C12–C13 121°, C12–C13–C14 120°, C13–C14–C15 120°, C14–C15–C16 120°, C11–C16–C15 121°

COCC/N=C(\CCCl)OC

atom  x (Å)   y (Å)   z (Å)
C1    0.019   3.028   1.065
O2    0.364   1.689   0.794
C3    1.338   1.599   -0.222
C4    1.602   0.139   -0.514
N5    0.459   -0.451  -1.176
C6    -0.205  -1.372  -0.616
C7    0.002   -2.038  0.719
C8    -0.740  -1.274  1.802
Cl9   -0.487  -2.051  3.392
O10   -1.304  -1.882  -1.215
C11   -1.650  -1.295  -2.466
H12   -0.390  3.515   0.175
H13   -0.734  3.020   1.848
H14   0.889   3.597   1.408
H15   0.982   2.098   -1.131
H16   2.265   2.088   0.104
H17   2.453   0.083   -1.193
H18   1.885   -0.353  0.420
H19   1.059   -2.089  0.966
H20   -0.382  -3.055  0.659
H21   -0.385  -0.252  1.880
H22   -1.810  -1.276  1.618
H23   -2.546  -1.814  -2.790
H24   -1.840  -0.230  -2.348
H25   -0.846  -1.427  -3.186

Double bond: N5=C6

Angles: C1–O2–C3 112°, O2–C3–C4 109°, C3–C4–N5 110°, C4–N5–C6 121°, N5–C6–C7 130°, N5–C6–O10 120°, C7–C6–O10 110°, C6–C7–C8 110°, C7–C8–Cl9 110°, C6–O10–C11 116°

N5=C6 E: C4 and O10 on opposite sides